Electron affinities of radicals (computed, gas phase, 298.15 K, from a machine-learned potential, ±0.4 kcal/mol)

radical,anion,electron affinity (kcal/mol)
[NH]CCC#CCCO,[NH-]CCC#CCCO,22.0
[NH]CC#CC1CO1,[NH-]CC#CC1CO1,26.0
[NH]CC#CCCl,[NH-]CC#CCCl,27.3
NCCC#CCC[O],NCCC#CCC[O-],48.7